Vibrations (computed, isolated molecules, harmonic):

CN([C@@H]1C[C@@H]2NCN[C@@H]2C[C@@H]1C(F)F)[C@H]1OCC[C@@H]2CCCC[C@@H]21, C18H31F2N3O

Vibrational wavenumbers, cm⁻¹: 23, 40, 45, 70, 76, 91, 114, 120, 140, 154, 164, 184, 200, 224, 247, 266, 290, 296, 311, 317, 332, 364, 375, 387, 390, 429, 446, 479, 497, 506, 525, 552, 573, 582, 592, 619, 656, 667, 683, 723, 774, 794, 808, 822, 832, 848, 873, 885, 909, 915, 946, 953, 967, 970, 987, 1001, 1011, 1018, 1027, 1032, 1048, 1066, 1075, 1081, 1089, 1096, 1100, 1103, 1107, 1122, 1124, 1136, 1140, 1147, 1148, 1154, 1170, 1173, 1180, 1196, 1226, 1230, 1235, 1251, 1255, 1275, 1281, 1284, 1295, 1299, 1306, 1315, 1322, 1329, 1335, 1346, 1349, 1356, 1359, 1370, 1372, 1373, 1384, 1385, 1388, 1390, 1393, 1399, 1403, 1405, 1417, 1422, 1438, 1447, 1460, 1474, 1476, 1486, 1490, 1493, 1496, 1503, 1508, 1512, 1516, 1517, 1518, 1523, 2853, 2949, 2986, 3014, 3015, 3016, 3020, 3021, 3027, 3033, 3037, 3040, 3048, 3052, 3054, 3062, 3065, 3067, 3074, 3076, 3081, 3084, 3088, 3099, 3110, 3122, 3128, 3145, 3164, 3475, 3498
Zero-point energy: 309.8 kcal/mol
Entropy at 298.15 K (vibrations below 60 cm^-1 counted as 60): 633.5 J/(mol K)
Rotational constants (GHz): 0.373, 0.152, 0.135

CN([C@H]1CC[C@@H](Cl)CC1)[C@@H]1C[C@@H]2COC[C@H]2N1, C13H23ClN2O

Vibrational wavenumbers, cm⁻¹: 33, 48, 52, 74, 152, 164, 177, 194, 209, 230, 254, 273, 297, 339, 342, 362, 368, 405, 460, 485, 501, 529, 558, 591, 617, 649, 672, 726, 778, 791, 841, 868, 874, 890, 898, 924, 928, 942, 972, 978, 1015, 1029, 1046, 1050, 1079, 1091, 1098, 1104, 1108, 1118, 1143, 1152, 1164, 1167, 1178, 1180, 1202, 1207, 1218, 1238, 1253, 1269, 1279, 1296, 1304, 1308, 1328, 1329, 1335, 1355, 1356, 1364, 1379, 1381, 1386, 1394, 1400, 1421, 1429, 1433, 1453, 1464, 1477, 1487, 1489, 1495, 1505, 1506, 1524, 1529, 1536, 2933, 2970, 2999, 3017, 3018, 3022, 3029, 3033, 3042, 3051, 3062, 3069, 3071, 3089, 3095, 3096, 3101, 3104, 3106, 3110, 3114, 3124, 3562
Zero-point energy: 224.9 kcal/mol
Entropy at 298.15 K (vibrations below 60 cm^-1 counted as 60): 527.7 J/(mol K)
Rotational constants (GHz): 0.905, 0.194, 0.182